Bonds broken and formed, calculated (isolated molecules, 298.15 K, bond dissociation enthalpies in kcal/mol, ±0.6 kcal/mol)

COC(CN)=NCc1ccc(OC)cc1 + hydrogen peroxide, OO → COc1ccc(CO)cc1 + COC(CN)=NO; broken C-N in COC(CN)=NCc1ccc(OC)cc1 66.9, O-O in hydrogen peroxide, OO 50.1; formed C-O in COc1ccc(CO)cc1 81.0, N-O in COC(CN)=NO 61.7; ΔH 117.0 - 142.7 = -25.7 kcal/mol

CC(=O)NCNC(=O)NCF + hydrogen fluoride, F → CC(=O)F + NCNC(=O)NCF; broken C-N in CC(=O)NCNC(=O)NCF 100.0, F-H in hydrogen fluoride, F 136.3; formed C-F in CC(=O)F 121.7, N-H in NCNC(=O)NCF 101.9; ΔH 236.3 - 223.6 = 12.7 kcal/mol

CC(=O)Nc1cc(N(C)C)ccn1 + chlorine, ClCl → hydrogen chloride, Cl + CC(=O)Nc1cc(N(C)C)cc(Cl)n1; broken H-C in CC(=O)Nc1cc(N(C)C)ccn1 107.8, Cl-Cl in chlorine, ClCl 57.8; formed H-Cl in hydrogen chloride, Cl 103.0, C-Cl in CC(=O)Nc1cc(N(C)C)cc(Cl)n1 94.0; ΔH 165.6 - 197.0 = -31.4 kcal/mol